Reaction thermochemistry, computed (isolated molecules, 298.15 K, ±0.5 kcal/mol)

reaction: reaction enthalpy (kcal/mol) | Gibbs energy of reaction (kcal/mol)
- CC(N)O + CCC#N = N#CCCC(N)O + methane, C: -3.5 | -1.5
- N#CCCC(N)=O + hydrogen, [H][H] = N#CCCC(N)O: -2.1 | 7.6